Computed geometry and vibrations (isolated molecules, Å, at the energy minimum):

C[C@H]1CCCN[C@H]1C(C)(C)C, C10H21N:

32
C[C@H]1CCCN[C@H]1C(C)(C)C
C 0.92 -0.61 1.89
C 1.25 -0.04 0.52
C 2.26 -0.94 -0.22
C 1.63 -2.26 -0.65
C 0.40 -1.98 -1.49
N -0.53 -1.15 -0.72
C 0.04 0.16 -0.41
C -1.06 1.15 0.03
C -0.42 2.42 0.59
C -1.88 1.54 -1.20
C -2.03 0.57 1.07
H 0.47 0.14 2.54
H 1.83 -0.96 2.38
H 0.23 -1.44 1.82
H 1.73 0.93 0.65
H 3.13 -1.11 0.42
H 2.62 -0.41 -1.11
H 1.35 -2.85 0.22
H 2.35 -2.84 -1.23
H 0.70 -1.49 -2.42
H -0.11 -2.91 -1.75
H -1.38 -1.03 -1.25
H 0.46 0.61 -1.33
H 0.29 2.85 -0.13
H 0.10 2.24 1.52
H -1.19 3.17 0.78
H -1.25 1.97 -1.97
H -2.41 0.69 -1.63
H -2.64 2.28 -0.93
H -2.82 1.30 1.27
H -2.49 -0.35 0.72
H -1.53 0.35 2.02

Harmonic vibrations (cm^-1): 69, 124, 167, 195, 211, 234, 256, 279, 287, 303, 328, 337, 359, 385, 422, 450, 477, 503, 574, 653, 776, 797, 816, 869, 888, 904, 940, 947, 955, 960, 996, 1006, 1025, 1044, 1054, 1093, 1106, 1120, 1162, 1170, 1217, 1232, 1237, 1270, 1283, 1309, 1335, 1342, 1370, 1380, 1386, 1393, 1397, 1406, 1407, 1427, 1435, 1482, 1486, 1488, 1488, 1494, 1496, 1502, 1509, 1515, 1521, 1524, 1529, 2875, 2926, 3016, 3023, 3026, 3037, 3041, 3043, 3049, 3068, 3078, 3092, 3095, 3096, 3104, 3106, 3112, 3114, 3131, 3149, 3538
Zero-point energy: 188.4 kcal/mol
Entropy at 298.15 K (vibrations below 60 cm^-1 counted as 60): 436.8 J/(mol K)
Rotational constants (GHz): 1.707, 0.841, 0.718

COc1cnc(C)[nH]1, C5H8N2O:

16
COc1cnc(C)[nH]1
C 0.49 2.44 -1.62
O -0.26 1.92 -0.53
C 0.02 0.63 -0.28
C 0.85 -0.31 -0.82
N 0.70 -1.50 -0.13
C -0.20 -1.29 0.79
C -0.70 -2.28 1.78
N -0.65 0.01 0.74
H 1.56 2.38 -1.41
H 0.20 3.48 -1.73
H 0.26 1.89 -2.54
H 1.54 -0.21 -1.64
H -1.77 -2.43 1.69
H -0.20 -3.22 1.59
H -0.48 -1.96 2.80
H -1.35 0.44 1.32

Harmonic vibrations (cm^-1): 85, 99, 189, 207, 225, 327, 358, 457, 494, 647, 664, 684, 719, 775, 988, 991, 1044, 1067, 1094, 1159, 1189, 1219, 1238, 1291, 1409, 1445, 1462, 1481, 1494, 1500, 1509, 1518, 1593, 1649, 3030, 3042, 3099, 3103, 3158, 3168, 3276, 3675
Zero-point energy: 82.7 kcal/mol
Entropy at 298.15 K (vibrations below 60 cm^-1 counted as 60): 366.6 J/(mol K)
Rotational constants (GHz): 6.662, 1.299, 1.102

N#C[C@](N)(O)C[N+](=O)[O-], C3H5N3O3:

14
N#C[C@](N)(O)C[N+](=O)[O-]
N -0.28 -2.73 -0.34
C -0.34 -1.63 0.01
C -0.41 -0.21 0.45
N -0.27 -0.18 1.87
O -1.62 0.37 0.05
C 0.80 0.55 -0.11
N 0.88 0.57 -1.60
O 1.97 0.80 -2.09
O -0.15 0.39 -2.25
H -0.50 0.76 2.20
H -0.94 -0.81 2.30
H -1.61 0.42 -0.92
H 1.73 0.11 0.23
H 0.74 1.59 0.20

Harmonic vibrations (cm^-1): 30, 91, 165, 197, 241, 274, 348, 368, 429, 462, 567, 584, 588, 638, 748, 778, 875, 922, 949, 1052, 1150, 1151, 1256, 1330, 1370, 1409, 1416, 1461, 1621, 1673, 2294, 3100, 3187, 3509, 3597, 3726
Zero-point energy: 62.3 kcal/mol
Entropy at 298.15 K (vibrations below 60 cm^-1 counted as 60): 386.8 J/(mol K)
Rotational constants (GHz): 2.462, 1.291, 1.149

CSc1cc(-c2ccc(N)cc2)[nH]n1, C10H11N3S:

25
CSc1cc(-c2ccc(N)cc2)[nH]n1
C -3.95 1.21 -3.57
S -2.50 0.15 -3.77
C -1.79 0.32 -2.19
C -0.59 -0.29 -1.76
C -0.44 0.12 -0.45
C 0.60 -0.17 0.54
C 0.31 -0.23 1.91
C 1.30 -0.50 2.84
C 2.62 -0.72 2.42
N 3.63 -0.94 3.36
C 2.91 -0.67 1.06
C 1.91 -0.39 0.14
N -1.51 0.90 -0.18
N -2.35 1.05 -1.23
H -4.47 1.18 -4.53
H -4.59 0.83 -2.78
H -3.64 2.22 -3.34
H 0.05 -0.95 -2.31
H -0.71 -0.09 2.25
H 1.06 -0.54 3.89
H 4.43 -1.44 3.00
H 3.31 -1.32 4.23
H 3.93 -0.83 0.72
H 2.16 -0.34 -0.91
H -1.67 1.44 0.65

Harmonic vibrations (cm^-1): 39, 44, 66, 88, 152, 176, 197, 242, 266, 289, 342, 374, 398, 414, 460, 490, 504, 529, 604, 645, 649, 678, 695, 737, 743, 790, 829, 836, 849, 954, 972, 975, 980, 984, 998, 1033, 1080, 1090, 1146, 1156, 1190, 1203, 1291, 1312, 1325, 1356, 1358, 1401, 1424, 1456, 1466, 1486, 1497, 1544, 1616, 1632, 1660, 1678, 3060, 3159, 3159, 3170, 3174, 3186, 3195, 3267, 3571, 3674, 3681
Zero-point energy: 123.9 kcal/mol
Entropy at 298.15 K (vibrations below 60 cm^-1 counted as 60): 477.8 J/(mol K)
Rotational constants (GHz): 2.737, 0.232, 0.217

C1=C[C@H]2C=C(C3CC3)[C@@H](C1)C2, C11H14:

25
C1=C[C@H]2C=C(C3CC3)[C@@H](C1)C2
C -2.00 -1.11 0.01
C -1.81 -0.85 -1.29
C -0.41 -0.78 -1.85
C 0.25 0.48 -1.32
C 0.76 0.23 -0.11
C 1.34 1.18 0.87
C 1.28 2.66 0.63
C 0.41 2.05 1.69
C 0.52 -1.22 0.25
C -0.85 -1.37 0.95
C 0.42 -1.86 -1.14
H -3.00 -1.14 0.42
H -2.66 -0.65 -1.94
H -0.40 -0.86 -2.94
H 0.20 1.44 -1.81
H 2.21 0.82 1.40
H 0.80 3.01 -0.27
H 2.12 3.25 0.95
H 0.66 2.22 2.73
H -0.65 1.96 1.48
H 1.31 -1.64 0.88
H -0.91 -0.68 1.80
H -0.94 -2.38 1.36
H 1.41 -1.94 -1.59
H -0.06 -2.83 -1.14

Harmonic vibrations (cm^-1): 59, 87, 176, 247, 283, 327, 368, 436, 474, 498, 609, 630, 677, 717, 792, 811, 831, 839, 854, 869, 900, 919, 926, 938, 968, 976, 989, 1028, 1048, 1054, 1072, 1078, 1092, 1132, 1139, 1154, 1189, 1200, 1207, 1230, 1248, 1274, 1304, 1321, 1331, 1348, 1370, 1410, 1429, 1470, 1475, 1494, 1513, 1674, 1679, 3017, 3052, 3052, 3068, 3096, 3110, 3142, 3147, 3155, 3156, 3179, 3198, 3232, 3246
Zero-point energy: 138.7 kcal/mol
Entropy at 298.15 K (vibrations below 60 cm^-1 counted as 60): 390.8 J/(mol K)
Rotational constants (GHz): 2.123, 0.892, 0.837